Calculated heats of reaction (isolated molecules, 298.15 K, ±4 kJ/mol)

reaction	type	heat of reaction (kJ/mol)
CC(=O)ON1CCN(C(C)(C)C)CC1 + ClCl (chlorine) -> CC(=O)ON1CCN(C(C)(C)CCl)CC1 + Cl (hydrogen chloride)	chlorination of a saturated carbon	-112.6
CC(=O)ON1CCN(C(C)(C)C)CC1 + C (methane) -> CC (ethane) + CC(=O)ON1CCN(C(C)C)CC1	exchange of groups with methane	14.9
CC(=O)ON1CCN(C(C)(C)C)CC1 + ClCl (chlorine) -> CC(=O)ON1CCN(C(C)(C)C)C(Cl)C1 + Cl (hydrogen chloride)	chlorination of a saturated carbon	-141.2
CC(C)(OC(=O)c1nnns1)C(Sc1ccccc1)C(N)=O + ClCl (chlorine) -> CC(C)(OC(=O)c1nnns1)C(Sc1ccc(Cl)cc1)C(N)=O + Cl (hydrogen chloride)	chlorination of the aromatic ring	-118.6
CC(C)(OC(=O)c1nnns1)C(Sc1ccccc1)C(N)=O + OO (hydrogen peroxide) -> CC(C)(OC(=O)c1nnns1)C(C(N)=O)S(=O)c1ccccc1 + O (water)	oxidation of the sulfur atom with hydrogen peroxide	-211.8
CC(C)(OC(=O)c1nnns1)C(Sc1ccccc1)C(N)=O + ClCl (chlorine) -> CC(C)(OC(=O)c1nnns1)C(Cl)(Sc1ccccc1)C(N)=O + Cl (hydrogen chloride)	chlorination of a saturated carbon	-90.6
CC(C)(OC(=O)c1nnns1)C(Sc1ccccc1)C(N)=O + O (water) -> CC(C)(O)C(Sc1ccccc1)C(N)=O + O=C(O)c1nnns1	hydrolysis of the C(=O)-O bond	9.3
CC(C)(OC(=O)c1nnns1)C(Sc1ccccc1)C(N)=O + O (water) -> CC(C)(OC(=O)c1nnns1)C(Sc1ccccc1)C(=O)O + N (ammonia)	hydrolysis of the C(=O)-N bond	14.1
CC(C)(OC(=O)c1nnns1)C(Sc1ccccc1)C(N)=O + C (methane) -> CC(C)(CSc1ccccc1)OC(=O)c1nnns1 + CC(N)=O (acetamide)	exchange of groups with methane	7.0
CC(C)(OC(=O)c1nnns1)C(Sc1ccccc1)C(N)=O + C (methane) -> CC (ethane) + CC(OC(=O)c1nnns1)C(Sc1ccccc1)C(N)=O	exchange of groups with methane	12.3
CC(C)(OC(=O)c1nnns1)C(Sc1ccccc1)C(N)=O + ClCl (chlorine) -> CC(CCl)(OC(=O)c1nnns1)C(Sc1ccccc1)C(N)=O + Cl (hydrogen chloride)	chlorination of a saturated carbon	-97.6
CSC1CCC(=O)C(C=O)C1 + C (methane) -> C=O (formaldehyde) + CSC1CCC(=O)C(C)C1	exchange of groups with methane	37.0
CSC1CCC(=O)C(C=O)C1 + ClCl (chlorine) -> CSC1CCC(=O)C(C=O)C1Cl + Cl (hydrogen chloride)	chlorination of a saturated carbon	-122.0
CSC1CCC(=O)C(C=O)C1 + ClCl (chlorine) -> CSC1CCC(=O)C(Cl)(C=O)C1 + Cl (hydrogen chloride)	chlorination of a saturated carbon	-117.2
CSC1CCC(=O)C(C=O)C1 + [H][H] (hydrogen) -> CSC1CCC(=O)C(CO)C1	hydrogenation of the C=O bond	-85.3
CSC1CCC(=O)C(C=O)C1 + CO (methanol) -> COC(O)C1CC(SC)CCC1=O	addition of methanol to the carbonyl group	-59.5
CSC1CCC(=O)C(C=O)C1 + CN (methylamine) -> CN=CC1CC(SC)CCC1=O + O (water)	imine formation with methylamine	-24.6
CSC1CCC(=O)C(C=O)C1 + O (water) -> CSC1CCC(O)(O)C(C=O)C1	hydration of the carbonyl group	-37.5
CSC1CCC(=O)C(C=O)C1 + O (water) -> CSC1CCC(=O)C(C(O)O)C1	hydration of the carbonyl group	-37.4